**Electron affinities of radicals (computed, gas phase, 298.15 K, ±0.03 eV)**

radical	anion	electron affinity (eV)
C=C(C)C(=N)[CH]C(N)=O	C=C(C)C(=N)[CH-]C(N)=O	2.222
C#C[CH]C(=O)N(c1ccccc1)C(F)F	C#C[CH-]C(=O)N(c1ccccc1)C(F)F	2.480
CC(C)CC=CC([NH])=O	CC(C)CC=CC([NH-])=O	2.858
C=C(C)C(=N)CC([NH])=O	C=C(C)C(=N)CC([NH-])=O	3.184
C#CC[N]C(=O)C(CCl)Cc1ccccc1	C#CC[N-]C(=O)C(CCl)Cc1ccccc1	3.427
[C]#CCNC(=O)C(CCl)Cc1ccccc1	[C-]#CCNC(=O)C(CCl)Cc1ccccc1	3.480
[C]#CCC(=O)N(c1ccccc1)C(F)F	[C-]#CCC(=O)N(c1ccccc1)C(F)F	3.493